## Tautomeric equilibria, computed (isolated molecules, 298.15 K, ±0.03 eV)

tautomer A: tautomer B | ΔH (A to B) (eV) | ΔG (A to B) (eV) | B at equilibrium (%)
O=c1nc(Oc2ccccc2)cc(O)[nH]1: O=c1cc(Oc2ccccc2)[nH]c(=O)[nH]1 | -0.618 | -0.620 | >99
O=c1cc(Oc2ccccc2)nc(O)[nH]1: O=c1cc(Oc2ccccc2)[nH]c(=O)[nH]1 | -0.373 | -0.386 | >99
O=C1N=C(O)CC(Oc2ccccc2)=N1: O=c1cc(Oc2ccccc2)[nH]c(=O)[nH]1 | -1.002 | -0.985 | >99
O=C1CC(Oc2ccccc2)=NC(O)=N1: O=c1cc(Oc2ccccc2)[nH]c(=O)[nH]1 | -0.969 | -0.959 | >99
OCC=C(O)OCCl: O=C(CCO)OCCl | -1.044 | -1.066 | >99
C=C(O)OC(C)C[Si](C)(C)C: CC(=O)OC(C)C[Si](C)(C)C | -1.137 | -1.166 | >99